Electron affinities of radicals, computed (gas phase, 298.15 K, machine-learned potential, ±0.03 eV)

radical: anion, electron affinity (eV)
[CH2]C(=O)OCNS(=O)(=O)c1cccc(C(=O)O)c1: [CH2-]C(=O)OCNS(=O)(=O)c1cccc(C(=O)O)c1, 3.166
CC(=O)OC[N]S(=O)(=O)c1cccc(C(=O)O)c1: CC(=O)OC[N-]S(=O)(=O)c1cccc(C(=O)O)c1, 3.800
CC(=O)OCNS(=O)(=O)c1cccc(C([O])=O)c1: CC(=O)OCNS(=O)(=O)c1cccc(C(=O)[O-])c1, 4.144